Bonds broken and formed, calculated (gas phase, 298.15 K, bond dissociation enthalpies in kcal/mol, from a machine-learned potential, ±0.5 kcal/mol)

C#CCCOC(=O)O + CCl (chloromethane) → C#CCCOC(=O)OC + Cl (hydrogen chloride)
Broken: O-H in C#CCCOC(=O)O 110.5, C-Cl in CCl (chloromethane) 83.6
Formed: O-C in C#CCCOC(=O)OC 88.3, H-Cl in Cl (hydrogen chloride) 103.0
ΔH = 194.1 - 191.3 = 2.8 kcal/mol

C=CCCOC(=O)O + S (hydrogen sulfide) → O=C(O)OCCS + C=C (ethylene)
Broken: C-C in C=CCCOC(=O)O 101.3, S-H in S (hydrogen sulfide) 90.9
Formed: C-S in O=C(O)OCCS 75.6, C-H in C=C (ethylene) 110.5
ΔH = 192.2 - 186.1 = 6.1 kcal/mol